# Geometry, calculated (gas phase, Å, at the energy minimum)

## O=Cc1ccc([N+](=O)[O-])s1, C5H3NO3S

Rotational constants (GHz): 3.203, 0.737, 0.599

13
O=Cc1ccc([N+](=O)[O-])s1
O 0.3894 -3.3078 0.8257
O -0.7387 3.3445 0.6053
C -0.1718 1.1969 -0.1919
H 0.6360 -1.8473 -1.3301
S -0.3755 0.4159 1.3225
H 0.3867 0.6575 -2.2109
O -0.1782 -2.1487 2.5796
C 0.3484 -0.9928 -0.7407
C 0.2127 0.3365 -1.1950
N 0.0928 -2.2674 1.3918
C -0.4052 2.6374 -0.3177
C 0.0570 -1.0662 0.5935
H -0.2534 3.0414 -1.3320

## c1cc(C2CC2)sc1C1CC1, C10H12S

Rotational constants (GHz): 3.222, 0.497, 0.453

23
c1cc(C2CC2)sc1C1CC1
C -0.6821 0.8227 0.8867
H -1.2605 1.4333 1.5639
H -4.5202 -0.2525 1.2156
H -3.1496 -0.5055 -0.8330
C 0.7167 0.9781 0.6681
H -2.2560 -2.3609 1.4563
H 3.7186 0.0022 -2.6523
H -3.0111 -0.1108 2.2260
C 1.2206 0.0948 -0.2437
H 3.0703 2.1010 -0.4666
C -3.0344 -1.8754 0.8875
C 3.0144 0.5507 -2.0461
S -0.0303 -0.9385 -0.8350
C 2.6104 -0.0506 -0.7234
C -2.6370 -0.6463 0.1093
H 2.2503 1.0843 -2.5903
H -3.7669 -2.5341 0.4476
H 4.5391 1.0247 -0.4954
H 1.3303 1.7108 1.1706
H 3.0920 -0.9862 -0.4726
C -3.4825 -0.5172 1.3446
C 3.5024 1.1578 -0.7626
C -1.2346 -0.1822 0.1449